# Computed geometry (gas phase, Å, at the energy minimum)

25
C10H12O2S
H -1.60 -2.55 -1.15
H 2.60 1.32 -0.68
H -2.54 -0.80 -0.81
S 1.56 0.88 1.38
C 2.66 0.51 0.04
C -2.53 1.31 -0.55
C -0.04 0.96 0.60
H -0.70 -3.66 -0.02
H 2.38 -0.44 -0.40
H -3.51 1.43 -0.99
H 3.65 0.46 0.49
H 0.54 -1.55 -1.92
H -2.28 3.41 -0.12
H -0.04 3.07 0.91
C -0.59 2.24 0.52
O 1.58 -0.23 2.29
C -1.84 2.42 -0.06
O 1.88 2.19 1.85
C -0.72 -0.17 0.12
C -0.73 -2.71 -0.53
C -1.97 0.04 -0.45
C -0.13 -1.54 0.20
H 1.48 -2.69 -0.85
C 0.57 -2.13 -1.01
H 0.33 -1.77 1.14

Structure: CS(=O)(=O)c1ccccc1C1CC1

23
C8H11NO2S
H -2.37 0.34 3.02
H -0.09 1.19 2.70
C 0.12 0.46 0.71
C 1.34 -1.92 -1.51
H -2.30 -1.28 -0.94
H 0.78 -2.77 -1.14
O -0.79 -1.14 -2.74
C -0.58 0.65 1.90
H 1.20 2.32 -1.02
H 0.81 3.02 0.41
C 1.49 1.10 0.57
H 1.82 -2.16 -2.45
C -1.87 0.17 2.08
H 1.91 1.19 1.57
N 1.48 2.42 -0.05
C -2.50 -0.52 1.06
C -0.54 -0.26 -0.31
H 2.16 0.47 -0.01
H -3.51 -0.89 1.20
S 0.21 -0.61 -1.87
C -1.84 -0.74 -0.13
O 0.98 0.53 -2.29
H 2.08 -1.58 -0.78

Structure: CS(=O)(=O)c1ccccc1CN

31
C14H14O2S
C -1.06 -1.25 -1.14
C -2.07 0.79 -2.74
C 2.25 -1.22 2.74
C -0.10 -1.47 2.32
H 0.68 0.83 -1.55
C 2.24 -0.05 2.00
C -1.47 0.11 0.95
H -2.45 1.59 -3.36
H 1.65 2.31 -1.74
H 3.17 -1.56 3.19
C -0.15 -0.30 1.56
C -1.60 -0.38 -3.33
O -0.03 2.63 0.52
H -0.66 -2.04 -0.52
H -2.24 -0.51 1.41
C 1.07 -1.93 2.90
C 1.52 1.40 -1.17
C -1.52 -0.07 -0.55
H -1.68 1.15 1.19
H -2.36 1.87 -0.91
S 1.21 1.92 0.49
H -1.02 -2.03 2.46
O 2.41 2.57 0.95
H -0.73 -2.32 -2.97
H -1.62 -0.50 -4.40
C 1.06 0.41 1.41
H 2.44 0.81 -1.18
C -1.10 -1.40 -2.52
C -2.03 0.94 -1.36
H 1.06 -2.84 3.48
H 3.14 0.54 1.88

Structure: CS(=O)(=O)c1ccccc1Cc1ccccc1

19
C7H8O3S
O -0.93 1.11 1.82
S -1.57 0.14 -1.04
C -0.95 1.57 -1.87
C 1.05 -0.13 2.02
H -0.69 2.32 -1.12
O -2.65 0.57 -0.18
H -0.09 1.29 -2.46
H 2.50 -2.33 -0.12
C 1.79 -1.61 0.26
H -1.76 1.93 -2.50
C -0.07 0.23 1.27
H -1.75 1.11 1.29
H 2.83 -1.29 2.11
C -0.24 -0.34 -0.00
C 1.97 -1.03 1.51
O -1.80 -0.88 -2.02
C 0.69 -1.26 -0.50
H 0.51 -1.70 -1.47
H 1.17 0.32 3.00

Structure: CS(=O)(=O)c1ccccc1O